Conformers, computed (isolated molecules, atoms numbered as in the SMILES, hydrogens last, ±0.1 kcal/mol)

CP(C)CC#CO

conformer: shape, relative energy (kcal/mol)
1: C1-P2-C4-C5 -51°, 0.00
2: C1-P2-C4-C5 172°, 0.85
3: C1-P2-C4-C5 -70°, 0.88

CS(=O)(=O)C#CCC(F)F

1: C6-C7-C8-F9 -65°, 0.00
2: C6-C7-C8-F9 59°, 0.71

CS(=O)(=O)C#CCCC#N

1: C6-C7-C8-C9 58°, 0.00
2: C6-C7-C8-C9 -59°, 0.00
3: C6-C7-C8-C9 -180°, 0.38

CS(=O)(=O)C#CCO

1: C6-C7-O8-H14 -58°, 0.00
2: C6-C7-O8-H14 58°, 0.03
3: C6-C7-O8-H14 -179°, 1.60

CS(=O)(=O)C#CCS

1: C6-C7-S8-H14 -61°, 0.00
2: C6-C7-S8-H14 58°, 0.25
3: C6-C7-S8-H14 -180°, 1.11

CS(=O)(=O)C#CCc1ccc(F)cc1

1: C6-C7-C8-C9 133°, 0.00
2: C6-C7-C8-C9 -89°, 0.19
3: C6-C7-C8-C9 -96°, 0.20
4: C6-C7-C8-C9 95°, 0.57